# Isomers of C9H18N2O2, calculated (isolated molecules, 298.15 K, machine-learned potential, ±0.02 eV)

isomer	relative enthalpy (eV)
CC(C)(CN)[C@]1(C(=O)O)CCCN1	0.000
NN[C@H]1CC[C@]2(CCO)CCO[C@H]12	1.931